# Computed bond strengths (gas phase, 298.15 K, some bonds left out, ±2 kJ/mol)

## CSC1CCN(C#N)C(=O)C1

bond: radicals formed | bond dissociation enthalpy (kJ/mol)
C-S: C[S] + N#CN1CC[CH]CC1=O | 298
C-S: methyl radical ([CH3]) + N#CN1CCC([S])CC1=O | 313
C-H: CS[C]1CCN(C#N)C(=O)C1 + hydrogen atom ([H]) | 387
C-H: CSC1[CH]C(=O)N(C#N)CC1 + hydrogen atom ([H]) | 389
C-H: [CH2]SC1CCN(C#N)C(=O)C1 + hydrogen atom ([H]) | 394
C-H: CSC1C[CH]N(C#N)C(=O)C1 + hydrogen atom ([H]) | 395
C-H: CSC1[CH]CN(C#N)C(=O)C1 + hydrogen atom ([H]) | 417
C-N: CSC1CC[N]C(=O)C1 + [C]#N | 481

## C#CCCCC(=O)OC

C-C: C#C[CH2] + [CH2]CC(=O)OC | 333
C-C: C#CC[CH2] + [CH2]C(=O)OC | 367
C-O: C#CCCCC([O])=O + methyl radical ([CH3]) | 368
C-H: C#C[CH]CCC(=O)OC + hydrogen atom ([H]) | 375
C-C: C#CCC[CH2] + CO[C]=O | 396
C-H: C#CCC[CH]C(=O)OC + hydrogen atom ([H]) | 397
C-H: C#CCCCC(=O)O[CH2] + hydrogen atom ([H]) | 418
C-O: C#CCCC[C]=O + methoxy radical (C[O]) | 421
C-H: C#CC[CH]CC(=O)OC + hydrogen atom ([H]) | 422
C-C: [C]#C + [CH2]CCC(=O)OC | 528
C-H: [C]#CCCCC(=O)OC + hydrogen atom ([H]) | 557

## OC=CC=Cc1cccs1

O-H: [O]C=CC=Cc1cccs1 + hydrogen atom ([H]) | 296
C-H: OC=[C]C=Cc1cccs1 + hydrogen atom ([H]) | 415
C-H: OC=C[C]=Cc1cccs1 + hydrogen atom ([H]) | 422
C-H: OC=CC=[C]c1cccs1 + hydrogen atom ([H]) | 424
C-H: O[C]=CC=Cc1cccs1 + hydrogen atom ([H]) | 459
C-O: hydroxyl radical ([OH]) + [CH]=CC=Cc1cccs1 | 460
C-H: OC=CC=Cc1c[c]cs1 + hydrogen atom ([H]) | 483
C-H: OC=CC=Cc1[c]ccs1 + hydrogen atom ([H]) | 483
C-H: OC=CC=Cc1cc[c]s1 + hydrogen atom ([H]) | 492
C-C: [CH]=CO + [CH]=Cc1cccs1 | 498
C-C: [CH]=CC=CO + [c]1cccs1 | 519

## c1cc2c(cn1)SCCC2

C-H: [CH]1CCSc2cnccc21 + hydrogen atom ([H]) | 358
C-H: [CH]1CCc2ccncc2S1 + hydrogen atom ([H]) | 383
C-H: [CH]1CSc2cnccc2C1 + hydrogen atom ([H]) | 411
C-H: [c]1nccc2c1SCCC2 + hydrogen atom ([H]) | 448
C-H: [c]1cc2c(cn1)SCCC2 + hydrogen atom ([H]) | 452
C-H: [c]1cncc2c1CCCS2 + hydrogen atom ([H]) | 471

## O=C(OCBr)C(O)Br

C-Br: O=C([CH]O)OCBr + bromine atom ([Br]) | 227
C-Br: [CH2]OC(=O)C(O)Br + bromine atom ([Br]) | 283
C-C: O=[C]OCBr + O[CH]Br | 372
C-O: O=C([CH]Br)OCBr + hydroxyl radical ([OH]) | 381
C-H: O=C(OCBr)[C](O)Br + hydrogen atom ([H]) | 384
C-O: O=[C]C(O)Br + [O]CBr | 408
C-H: O=C(O[CH]Br)C(O)Br + hydrogen atom ([H]) | 419
O-H: [O]C(Br)C(=O)OCBr + hydrogen atom ([H]) | 468

## CC(C)(C)C1CCC(CN)CC1

C-C: CC(C)(C)C1CC[CH]CC1 + [CH2]N | 341
C-C: tert-butyl radical (C[C](C)C) + NCC1CC[CH]CC1 | 348
C-N: [CH2]C1CCC(C(C)(C)C)CC1 + amino radical ([NH2]) | 357
C-C: methyl radical ([CH3]) + C[C](C)C1CCC(CN)CC1 | 358
C-H: CC(C)(C)C1CCC([CH]N)CC1 + hydrogen atom ([H]) | 386
C-H: CC(C)(C)[C]1CCC(CN)CC1 + hydrogen atom ([H]) | 408
C-H: CC(C)(C)C1CC[C](CN)CC1 + hydrogen atom ([H]) | 410
C-H: CC(C)(C)C1[CH]CC(CN)CC1 + hydrogen atom ([H]) | 411
C-H: CC(C)(C)C1C[CH]C(CN)CC1 + hydrogen atom ([H]) | 414
N-H: CC(C)(C)C1CCC(C[NH])CC1 + hydrogen atom ([H]) | 414
C-H: [CH2]C(C)(C)C1CCC(CN)CC1 + hydrogen atom ([H]) | 425

## CP(C)c1cc(S(=O)(=O)c2nc(C(F)F)cc(Cl)c2Br)on1

C-P: methyl radical ([CH3]) + C[P]c1cc(S(=O)(=O)c2nc(C(F)F)cc(Cl)c2Br)on1 | 302
C-S: CP(C)c1cc([S](=O)=O)on1 + FC(F)c1cc(Cl)c(Br)[c]n1 | 307
C-Br: CP(C)c1cc(S(=O)(=O)c2[c]c(Cl)cc(C(F)F)n2)on1 + bromine atom ([Br]) | 336
C-S: CP(C)c1c[c]on1 + O=[S](=O)c1nc(C(F)F)cc(Cl)c1Br | 345
C-P: C[P]C + O=S(=O)(c1c[c]no1)c1nc(C(F)F)cc(Cl)c1Br | 387
C-H: CP(C)c1cc(S(=O)(=O)c2nc([C](F)F)cc(Cl)c2Br)on1 + hydrogen atom ([H]) | 395
C-Cl: CP(C)c1cc(S(=O)(=O)c2nc(C(F)F)c[c]c2Br)on1 + chlorine atom ([Cl]) | 399
C-H: [CH2]P(C)c1cc(S(=O)(=O)c2nc(C(F)F)cc(Cl)c2Br)on1 + hydrogen atom ([H]) | 413
C-C: CP(C)c1cc(S(=O)(=O)c2n[c]cc(Cl)c2Br)on1 + F[CH]F | 430
C-F: CP(C)c1cc(S(=O)(=O)c2nc([CH]F)cc(Cl)c2Br)on1 + fluorine atom ([F]) | 445
C-H: CP(C)c1cc(S(=O)(=O)c2nc(C(F)F)[c]c(Cl)c2Br)on1 + hydrogen atom ([H]) | 487
C-H: CP(C)c1[c]c(S(=O)(=O)c2nc(C(F)F)cc(Cl)c2Br)on1 + hydrogen atom ([H]) | 513

## CP(C)CC(=O)C(=O)CS

C-S: [CH2]C(=O)C(=O)CP(C)C + sulfanyl radical ([SH]) | 279
C-P: C[P]C + [CH2]C(=O)C(=O)CS | 284
C-C: CP(C)C[C]=O + O=[C]CS | 311
C-P: methyl radical ([CH3]) + C[P]CC(=O)C(=O)CS | 317
C-C: CP(C)CC(=O)[C]=O + [CH2]S | 322
C-H: CP(C)CC(=O)C(=O)[CH]S + hydrogen atom ([H]) | 330
C-C: [CH2]P(C)C + O=[C]C(=O)CS | 344
C-H: CP(C)[CH]C(=O)C(=O)CS + hydrogen atom ([H]) | 362
S-H: CP(C)CC(=O)C(=O)C[S] + hydrogen atom ([H]) | 367
C-H: [CH2]P(C)CC(=O)C(=O)CS + hydrogen atom ([H]) | 410